## Acidities of NC1CCC(c2ccccc2)C1 (computed, isolated molecules, 298.15 K, ±0.02 eV)

ion formed: atom; deprotonation enthalpy (eV)
[NH-]C1CCC(c2ccccc2)C1: N; 16.807